**Bond dissociation enthalpy by substituent, calculated (gas phase, 298.15 K, ±0.5 kcal/mol)**

substituent: molecule; product; bond dissociation enthalpy (kcal/mol)
chloro: CC(=O)OCOC(=O)CCl; CC(=O)OCOC(=O)[CH]Cl + [H]; 91.4
methylsulfonyl: CC(=O)OCOC(=O)CS(C)(=O)=O; CC(=O)OCOC(=O)[CH]S(C)(=O)=O + [H]; 102.2
vinyl: C=CCC(=O)OCOC(C)=O; C=C[CH]C(=O)OCOC(C)=O + [H]; 82.2
isopropyl: CC(=O)OCOC(=O)CC(C)C; CC(=O)OCOC(=O)[CH]C(C)C + [H]; 95.1
nitro: CC(=O)OCOC(=O)C[N+](=O)[O-]; CC(=O)OCOC(=O)[CH][N+](=O)[O-] + [H]; 99.4
dimethylamino: CC(=O)OCOC(=O)CN(C)C; CC(=O)OCOC(=O)[CH]N(C)C + [H]; 80.2
phenyl: CC(=O)OCOC(=O)Cc1ccccc1; CC(=O)OCOC(=O)[CH]c1ccccc1 + [H]; 85.6
mercapto: CC(=O)OCOC(=O)CS; CC(=O)OCOC(=O)[CH]S + [H]; 84.6
nitroamino: CC(=O)OCOC(=O)CN[N+](=O)[O-]; CC(=O)OCOC(=O)[CH]N[N+](=O)[O-] + [H]; 86.8
cyclobutyl: CC(=O)OCOC(=O)CC1CCC1; CC(=O)OCOC(=O)[CH]C1CCC1 + [H]; 93.1
bromo: CC(=O)OCOC(=O)CBr; CC(=O)OCOC(=O)[CH]Br + [H]; 93.1
methyl: CCC(=O)OCOC(C)=O; C[CH]C(=O)OCOC(C)=O + [H]; 94.4
acetyl: CC(=O)CC(=O)OCOC(C)=O; CC(=O)[CH]C(=O)OCOC(C)=O + [H]; 92.8
ethynyl: C#CCC(=O)OCOC(C)=O; C#C[CH]C(=O)OCOC(C)=O + [H]; 85.7
cyano: CC(=O)OCOC(=O)CC#N; CC(=O)OCOC(=O)[CH]C#N + [H]; 91.2
carboxy: CC(=O)OCOC(=O)CC(=O)O; CC(=O)OCOC(=O)[CH]C(=O)O + [H]; 94.1
ethyl: CCCC(=O)OCOC(C)=O; CC[CH]C(=O)OCOC(C)=O + [H]; 94.1
acetoxy: CC(=O)OCOC(=O)COC(C)=O; CC(=O)O[CH]C(=O)OCOC(C)=O + [H]; 92.2
cyclopropyl: CC(=O)OCOC(=O)CC1CC1; CC(=O)OCOC(=O)[CH]C1CC1 + [H]; 89.9
amino: CC(=O)OCOC(=O)CN; CC(=O)OCOC(=O)[CH]N + [H]; 80.1

methylthio: CSc1ccc(F)cc1; CSc1c[c]c(F)cc1 + [H]; 114.5
propynyl: CC#Cc1ccc(F)cc1; CC#Cc1c[c]c(F)cc1 + [H]; 115.2
tert-butyl: CC(C)(C)c1ccc(F)cc1; CC(C)(C)c1c[c]c(F)cc1 + [H]; 114.8
carboxy: O=C(O)c1ccc(F)cc1; O=C(O)c1c[c]c(F)cc1 + [H]; 115.6
ethynyl: C#Cc1ccc(F)cc1; C#Cc1c[c]c(F)cc1 + [H]; 115.4
aminomethyl: NCc1ccc(F)cc1; NCc1c[c]c(F)cc1 + [H]; 114.8
acetoxy: CC(=O)Oc1ccc(F)cc1; CC(=O)Oc1c[c]c(F)cc1 + [H]; 115.3
acetamido: CC(=O)Nc1ccc(F)cc1; CC(=O)Nc1c[c]c(F)cc1 + [H]; 115.0
hydroxymethyl: OCc1ccc(F)cc1; OCc1c[c]c(F)cc1 + [H]; 114.5
mercapto: Fc1ccc(S)cc1; Fc1[c]cc(S)cc1 + [H]; 115.1
cyclobutyl: Fc1ccc(C2CCC2)cc1; Fc1[c]cc(C2CCC2)cc1 + [H]; 114.9
bromo: Fc1ccc(Br)cc1; Fc1[c]cc(Br)cc1 + [H]; 115.4
methyl: Cc1ccc(F)cc1; Cc1c[c]c(F)cc1 + [H]; 115.0
allyl: C=CCc1ccc(F)cc1; C=CCc1c[c]c(F)cc1 + [H]; 115.0
2-hydroxyethyl: OCCc1ccc(F)cc1; OCCc1c[c]c(F)cc1 + [H]; 115.2
isopropenyl: C=C(C)c1ccc(F)cc1; C=C(C)c1c[c]c(F)cc1 + [H]; 115.0
cyano: N#Cc1ccc(F)cc1; N#Cc1c[c]c(F)cc1 + [H]; 116.0
acetyl: CC(=O)c1ccc(F)cc1; CC(=O)c1c[c]c(F)cc1 + [H]; 115.2
4-fluorophenyl: Fc1ccc(-c2ccc(F)cc2)cc1; Fc1[c]cc(-c2ccc(F)cc2)cc1 + [H]; 115.2
trimethylsilyl: C[Si](C)(C)c1ccc(F)cc1; C[Si](C)(C)c1c[c]c(F)cc1 + [H]; 114.7

cyano: N#CNC(=O)NO; N#CN[C]=O + [NH]O; 79.6
4-methylphenyl: Cc1ccc(NC(=O)NO)cc1; Cc1ccc(N[C]=O)cc1 + [NH]O; 76.8
H: NC(=O)NO; N[C]=O + [NH]O; 77.0
2-furyl: O=C(NO)Nc1ccco1; O=[C]Nc1ccco1 + [NH]O; 77.9
propynyl: CC#CNC(=O)NO; CC#CN[C]=O + [NH]O; 78.5
nitro: O=C(NO)N[N+](=O)[O-]; O=[C]N[N+](=O)[O-] + [NH]O; 78.4
4-chlorophenyl: O=C(NO)Nc1ccc(Cl)cc1; O=[C]Nc1ccc(Cl)cc1 + [NH]O; 77.3